**Tautomers, computed (gas phase, 298.15 K, ±0.014 eV)**

tautomer A: tautomer B; ΔH (A to B) (eV); ΔG (A to B) (eV); B at equilibrium (%)
- Cc1ccn(C(=N)O)c1: Cc1ccn(C(N)=O)c1; -0.626; -0.629; >99
- O=c1[nH]c(F)cs1: Oc1nc(F)cs1; 0.177; 0.190; <1
- C=CCC(O)N=O: C=CCC(=O)NO; -1.057; -1.054; >99
- C=CCC(O)=NO: C=CCC(=O)NO; -0.073; -0.067; 93
- C=CC=C(O)NO: C=CCC(=O)NO; -0.742; -0.752; >99